Distorted molecules: computed positions (Å), relaxed positions (Å), forces (eV/Å, ±0.009) and work on the way back, half of force times distance (eV); atoms in the order of the SMILES, hydrogens last

# COC(=O)C/C(O)=C/C=O

18
positions, relaxed positions, forces, work
C -2.597 -1.882 -0.155 -2.542 -1.870 -0.138 2.924 -0.641 -0.278 0.074
O -1.117 -1.726 -0.053 -1.114 -1.762 -0.055 -0.946 -2.385 -1.607 0.043
C -0.678 -0.924 0.845 -0.678 -0.863 0.836 2.976 1.131 0.152 0.034
O -1.362 -0.236 1.524 -1.404 -0.203 1.533 -1.514 1.184 1.603 0.059
C 0.893 -0.787 0.866 0.824 -0.773 0.833 -3.552 3.295 0.420 0.139
C 1.337 0.459 0.045 1.332 0.412 0.064 0.259 -3.298 2.334 0.099
O 2.660 0.272 -0.193 2.613 0.296 -0.243 -1.858 0.844 -0.273 0.061
C 0.568 1.527 -0.244 0.594 1.503 -0.277 1.282 -0.649 -0.699 0.036
C 1.229 2.544 -1.017 1.209 2.580 -1.003 -5.168 2.887 0.673 0.108
O 2.362 2.594 -1.336 2.396 2.589 -1.346 3.951 -0.631 -1.004 0.074
H -2.894 -0.934 -0.441 -2.970 -0.921 -0.452 -1.296 1.535 -0.733 0.063
H -2.700 -2.668 -0.882 -2.731 -2.640 -0.874 -0.265 0.061 -0.244 0.004
H -2.967 -2.153 0.785 -2.953 -2.146 0.829 -0.622 -0.332 1.290 0.023
H 1.278 -1.618 0.449 1.262 -1.669 0.399 1.720 -2.657 -1.196 0.084
H 1.148 -0.633 1.911 1.166 -0.679 1.864 0.298 -0.114 -0.071 0.007
H 2.784 1.078 -0.712 2.858 1.129 -0.727 1.584 0.755 -0.673 0.083
H -0.468 1.518 0.011 -0.441 1.575 0.014 -0.273 0.270 0.051 0.004
H 0.580 3.472 -1.282 0.576 3.439 -1.259 0.501 -1.253 0.253 0.023

Sum of the work: 1.017 eV. Energy above the relaxed shape: 1.012 eV

# O=C(C(=O)C(F)(F)F)c1ccc(Cl)cc1

19
positions, relaxed positions, forces, work
O -1.886 -1.344 -0.768 -1.840 -1.264 -0.784 5.196 1.149 1.330 0.155
C -0.670 -1.047 -0.397 -0.706 -0.995 -0.446 -6.165 2.021 0.904 0.141
C 0.365 -2.067 -0.662 0.358 -2.049 -0.764 -10.609 3.236 -10.032 0.578
O 1.217 -2.403 -0.101 1.214 -2.387 0.007 11.550 -4.215 8.817 0.425
C 0.190 -2.721 -2.140 0.209 -2.765 -2.128 0.528 -4.827 -0.203 0.110
F -0.042 -1.968 -3.144 -0.120 -1.885 -3.073 -0.692 1.054 -0.466 0.054
F 1.460 -3.342 -2.442 1.357 -3.330 -2.467 -2.908 1.013 0.978 0.144
F -0.838 -3.821 -2.155 -0.725 -3.707 -2.076 2.915 2.914 0.210 0.339
C -0.363 0.315 0.412 -0.330 0.235 0.280 2.276 -4.079 -3.491 0.431
C 1.022 0.596 0.553 0.996 0.575 0.552 -1.297 0.780 1.259 0.008
C 1.222 1.826 1.217 1.291 1.766 1.201 13.640 -7.958 -3.608 0.738
C 0.279 2.462 1.629 0.253 2.605 1.579 -3.907 10.817 5.477 0.687
Cl 0.500 4.120 2.330 0.615 4.084 2.391 1.270 0.046 0.600 0.090
C -0.980 2.430 1.437 -1.076 2.282 1.318 -7.212 -6.879 -4.754 1.138
C -1.359 1.201 0.627 -1.363 1.098 0.664 -1.673 1.527 2.558 -0.028
H 1.842 -0.106 0.347 1.802 -0.084 0.268 -0.614 0.534 -0.043 0.020
H 2.399 2.019 1.457 2.312 2.041 1.417 -3.263 0.152 -0.506 0.154
H -1.827 2.976 1.701 -1.862 2.957 1.623 -0.361 1.455 0.750 -0.037
H -2.400 0.780 0.428 -2.383 0.823 0.440 1.326 1.262 0.217 0.040

Sum of the work: 5.188 eV. Energy above the relaxed shape: 5.320 eV